# Bond dissociation enthalpies (computed, isolated molecules, 298.15 K, ±2 kJ/mol)

## CC(=O)Nc1ccc(C(C)(C)C)s1

bond: radicals formed; bond dissociation enthalpy (kJ/mol)
- C-C: C[C](C)c1ccc(NC(C)=O)s1 + [CH3]; 303
- C-N: C[C]=O + CC(C)(C)c1ccc([NH])s1; 309
- N-H: CC(=O)[N]c1ccc(C(C)(C)C)s1 + [H]; 351
- C-C: [CH3] + CC(C)(C)c1ccc(N[C]=O)s1; 374
- C-H: [CH2]C(=O)Nc1ccc(C(C)(C)C)s1 + [H]; 408
- C-H: [CH2]C(C)(C)c1ccc(NC(C)=O)s1 + [H]; 429
- C-C: CC(=O)Nc1cc[c]s1 + C[C](C)C; 438
- C-N: CC([NH])=O + CC(C)(C)c1cc[c]s1; 468
- C-H: CC(=O)Nc1c[c]c(C(C)(C)C)s1 + [H]; 480
- C-H: CC(=O)Nc1[c]cc(C(C)(C)C)s1 + [H]; 484

## O=c1ccocc1

- C-H: O=c1c[c]occ1 + [H]; 472
- C-H: O=c1[c]cocc1 + [H]; 487

## CP(C)C(O)(C#N)Cc1ccc(Cl)cc1

- C-P: C[P]C + N#C[C](O)Cc1ccc(Cl)cc1; 257
- C-C: CP(C)[C](O)C#N + [CH2]c1ccc(Cl)cc1; 269
- C-P: [CH3] + C[P]C(O)(C#N)Cc1ccc(Cl)cc1; 318
- C-O: CP(C)[C](C#N)Cc1ccc(Cl)cc1 + [OH]; 343
- C-H: CP(C)C(O)(C#N)[CH]c1ccc(Cl)cc1 + [H]; 385
- C-Cl: CP(C)C(O)(C#N)Cc1cc[c]cc1 + [Cl]; 405
- O-H: CP(C)C([O])(C#N)Cc1ccc(Cl)cc1 + [H]; 407
- C-H: [CH2]P(C)C(O)(C#N)Cc1ccc(Cl)cc1 + [H]; 414
- C-C: [CH2]C(O)(C#N)P(C)C + Clc1cc[c]cc1; 439
- C-C: CP(C)[C](O)Cc1ccc(Cl)cc1 + [C]#N; 464
- C-H: CP(C)C(O)(C#N)Cc1[c]cc(Cl)cc1 + [H]; 475
- C-H: CP(C)C(O)(C#N)Cc1c[c]c(Cl)cc1 + [H]; 480